Bond dissociation enthalpies (computed, gas phase, 298.15 K, ±2 kJ/mol)

C=Cc1cccc(OC(C)=O)c1

bond	radicals formed	bond dissociation enthalpy (kJ/mol)
C-C	[CH]=C + CC(=O)Oc1c[c]ccc1	485.8
C-O	C=Cc1c[c]ccc1 + CC([O])=O	418.0
C-O	C=Cc1cccc([O])c1 + C[C]=O	320.4
C-C	C=Cc1cccc(O[C]=O)c1 + [CH3]	388.9
C-H	[CH]=Cc1cccc(OC(C)=O)c1 + [H]	464.6
C-H	C=[C]c1cccc(OC(C)=O)c1 + [H]	432.9
C-H	C=Cc1[c]ccc(OC(C)=O)c1 + [H]	475.3
C-H	C=Cc1c[c]cc(OC(C)=O)c1 + [H]	472.8
C-H	C=Cc1cc[c]c(OC(C)=O)c1 + [H]	477.5
C-H	[CH2]C(=O)Oc1cccc(C=C)c1 + [H]	412.1
C-H	C=Cc1[c]c(OC(C)=O)ccc1 + [H]	471.7

CC(=O)NCC=CC(=O)CS(C)(=O)=O

bond	radicals formed	bond dissociation enthalpy (kJ/mol)
C-C	[CH3] + CS(=O)(=O)CC(=O)C=CCN[C]=O	377.8
C-N	C[C]=O + CS(=O)(=O)CC(=O)C=CC[NH]	410.3
C-N	CC([NH])=O + [CH2]C=CC(=O)CS(C)(=O)=O	330.0
C-C	[CH2]NC(C)=O + [CH]=CC(=O)CS(C)(=O)=O	404.6
C-C	[CH]=CCNC(C)=O + CS(=O)(=O)C[C]=O	423.9
C-C	CC(=O)NCC=C[C]=O + [CH2]S(C)(=O)=O	364.3
C-S	[CH2]C(=O)C=CCNC(C)=O + C[S](=O)=O	278.5
C-S	CC(=O)NCC=CC(=O)C[S](=O)=O + [CH3]	315.3
C-H	[CH2]C(=O)NCC=CC(=O)CS(C)(=O)=O + [H]	422.2
N-H	CC(=O)[N]CC=CC(=O)CS(C)(=O)=O + [H]	457.0
C-H	CC(=O)N[CH]C=CC(=O)CS(C)(=O)=O + [H]	303.5
C-H	CC(=O)NC[C]=CC(=O)CS(C)(=O)=O + [H]	462.0
C-H	CC(=O)NCC=[C]C(=O)CS(C)(=O)=O + [H]	443.3
C-H	CC(=O)NCC=CC(=O)[CH]S(C)(=O)=O + [H]	421.9
C-H	[CH2]S(=O)(=O)CC(=O)C=CCNC(C)=O + [H]	437.2

CSN1CCC(O)C1

bond	radicals formed	bond dissociation enthalpy (kJ/mol)
C-S	[CH3] + OC1CCN([S])C1	235.5
N-S	C[S] + OC1CC[N]C1	247.0
C-O	CSN1C[CH]CC1 + [OH]	392.7
C-H	[CH2]SN1CCC(O)C1 + [H]	390.7
C-H	CSN1[CH]CC(O)C1 + [H]	383.3
C-H	CSN1C[CH]C(O)C1 + [H]	408.8
C-H	CSN1CC[C](O)C1 + [H]	400.2
O-H	CSN1CCC([O])C1 + [H]	438.2
C-H	CSN1[CH]C(O)CC1 + [H]	373.5

CCC1CCC(C(=O)N2CCCC2)C(S(=O)(=O)NC2CC2)C1

bond	radicals formed	bond dissociation enthalpy (kJ/mol)
C-C	[CH3] + [CH2]C1CCC(C(=O)N2CCCC2)C(S(=O)(=O)NC2CC2)C1	375.9
C-C	[CH2]C + O=C(C1CC[CH]CC1S(=O)(=O)NC1CC1)N1CCCC1	369.3
C-C	CCC1CC[CH]C(S(=O)(=O)NC2CC2)C1 + O=[C]N1CCCC1	378.0
C-N	CCC1CCC([C]=O)C(S(=O)(=O)NC2CC2)C1 + C1CC[N]C1	399.0
C-S	CCC1C[CH]C(C(=O)N2CCCC2)CC1 + O=[S](=O)NC1CC1	330.1
N-S	CCC1CCC(C(=O)N2CCCC2)C([S](=O)=O)C1 + [NH]C1CC1	296.2
C-N	CCC1CCC(C(=O)N2CCCC2)C(S([NH])(=O)=O)C1 + [CH]1CC1	414.9
C-H	[CH2]CC1CCC(C(=O)N2CCCC2)C(S(=O)(=O)NC2CC2)C1 + [H]	423.1
C-H	C[CH]C1CCC(C(=O)N2CCCC2)C(S(=O)(=O)NC2CC2)C1 + [H]	413.1
C-H	CC[C]1CCC(C(=O)N2CCCC2)C(S(=O)(=O)NC2CC2)C1 + [H]	409.4
C-H	CCC1[CH]CC(C(=O)N2CCCC2)C(S(=O)(=O)NC2CC2)C1 + [H]	415.6
C-H	CCC1C[CH]C(C(=O)N2CCCC2)C(S(=O)(=O)NC2CC2)C1 + [H]	417.6
C-H	CCC1CC[C](C(=O)N2CCCC2)C(S(=O)(=O)NC2CC2)C1 + [H]	407.4
C-H	CCC1CCC(C(=O)N2[CH]CCC2)C(S(=O)(=O)NC2CC2)C1 + [H]	383.9
C-H	CCC1CCC(C(=O)N2C[CH]CC2)C(S(=O)(=O)NC2CC2)C1 + [H]	414.8
C-H	CCC1CCC(C(=O)N2CCCC2)[C](S(=O)(=O)NC2CC2)C1 + [H]	401.7
N-H	CCC1CCC(C(=O)N2CCCC2)C(S(=O)(=O)[N]C2CC2)C1 + [H]	400.4
C-H	CCC1CCC(C(=O)N2CCCC2)C(S(=O)(=O)N[C]2CC2)C1 + [H]	427.5
C-H	CCC1CCC(C(=O)N2CCCC2)C(S(=O)(=O)NC2[CH]C2)C1 + [H]	459.6
C-H	CCC1[CH]C(S(=O)(=O)NC2CC2)C(C(=O)N2CCCC2)CC1 + [H]	417.7